Calculated enthalpies of isomers (isolated molecules, 298.15 K):

**C7H10N2O2 (±0.2 kcal/mol)**

isomer	relative enthalpy (kcal/mol)
N#CCC(=O)/C=C\[C@H](O)CN	2.3
N#CCC(=O)/C=C/[C@H](O)CN	0.0

**C15H15NO (±0.7 kcal/mol)**

isomer	relative enthalpy (kcal/mol)
C(/Cc1ccccc1)=N\COc1ccccc1	15.2
CC(=O)c1ccc(N(C)c2ccccc2)cc1	0.0

**C9H14N2O2S (±0.6 kcal/mol)**

isomer	relative enthalpy (kcal/mol)
CC[C@H]1CCC[C@@H](S)[C@]1(C#N)[N+](=O)[O-]	58.7
NC(=O)/C(=N\O)[C@]12CCC[C@H]1CCS2	18.1
CS(=O)(=O)CNc1cccc(CN)c1	9.6
CS(=O)(=O)C[C@H](N)c1ccc(N)cc1	0.0

**C9H16S (±0.2 kcal/mol)**

isomer	relative enthalpy (kcal/mol)
C1CC[C@H]2CCC[C@@H]2SC1	1.5
C1CC[C@H]2CCC[C@H]2SC1	0.0

**C13H16O (±0.2 kcal/mol)**

isomer	relative enthalpy (kcal/mol)
CC(=O)[C@H]1CC[C@@H](c2ccccc2)C1	0.0
CC(=O)[C@H]1CC[C@H](c2ccccc2)C1	0.6

**C17H13N3O (±0.9 kcal/mol)**

isomer	relative enthalpy (kcal/mol)
O=C(Nc1ccccc1)c1cccc2nnc3c(c12)CC3	43.6
O[C@H](c1ccc2c(ccc3ccccc32)c1)c1ncn[nH]1	0.0